## Calculated conformers of C=CCC(C)(C)S (isolated molecules, atoms numbered as in the SMILES, hydrogens last, machine-learned potential, ±0.1 kcal/mol)

conformer: shape | relative energy (kcal/mol)
- 1: C1-C2-C3-C4 112°; C2-C3-C4-C5 178°; C3-C4-S7-H19 55° | 0.00
- 2: C1-C2-C3-C4 113°; C2-C3-C4-C5 -62°; C3-C4-S7-H19 -71° | 0.19
- 3: C1-C2-C3-C4 114°; C2-C3-C4-C5 62°; C3-C4-S7-H19 63° | 0.65
- 4: C1-C2-C3-C4 117°; C2-C3-C4-C5 -178°; C3-C4-S7-H19 -167° | 0.97
- 5: C1-C2-C3-C4 120°; C2-C3-C4-C5 178°; C3-C4-S7-H19 -61° | 1.41

19
C=CCC(C)(C)S conformer 1, 0.00 kcal/mol
C 2.7887 0.2898 0.1048
C 1.6515 -0.2015 0.5965
C 0.3684 0.5650 0.6572
C -0.7412 0.0518 -0.2772
C -1.9957 0.8918 -0.0606
C -1.0505 -1.4187 -0.0227
S -0.2822 0.3120 -2.0299
H 2.8387 1.2991 -0.2825
H 3.6941 -0.2994 0.0817
H 1.6408 -1.2161 0.9783
H 0.5580 1.6140 0.4261
H -0.0297 0.5164 1.6767
H -1.7913 1.9494 -0.2233
H -2.7918 0.5837 -0.7379
H -2.3473 0.7598 0.9635
H -0.1936 -2.0519 -0.2456
H -1.8788 -1.7434 -0.6497
H -1.3264 -1.5659 1.0244
H 0.8882 -0.3359 -1.9797

19
C=CCC(C)(C)S conformer 2, 0.19 kcal/mol
C -1.2094 1.2451 2.1164
C -1.2191 1.0780 0.7944
C 0.0115 0.9949 -0.0509
C 0.2691 -0.3756 -0.6996
C 0.4645 -1.4553 0.3551
C 1.5070 -0.2759 -1.5850
S -1.0919 -0.8385 -1.8369
H -0.2795 1.3311 2.6640
H -2.1270 1.3058 2.6839
H -2.1696 1.0046 0.2780
H 0.8842 1.2370 0.5630
H -0.0460 1.7377 -0.8500
H -0.4136 -1.5500 0.9919
H 0.6591 -2.4168 -0.1165
H 1.3151 -1.1978 0.9907
H 1.3705 0.4696 -2.3684
H 1.7284 -1.2346 -2.0522
H 2.3634 0.0191 -0.9774
H -2.0168 -1.0783 -0.9004

19
C=CCC(C)(C)S conformer 3, 0.65 kcal/mol
C -0.5699 -0.4203 2.5741
C -0.8488 -0.6812 1.2975
C -0.9622 0.3698 0.2352
C 0.1283 0.2877 -0.8477
C 0.0495 -1.0303 -1.6124
C 1.5151 0.4709 -0.2465
S -0.1878 1.5846 -2.1029
H -0.5031 -1.2068 3.3117
H -0.4061 0.5950 2.9125
H -1.0134 -1.7100 0.9968
H -1.9326 0.2940 -0.2601
H -0.9155 1.3551 0.7046
H -0.9457 -1.1819 -2.0307
H 0.7732 -1.0447 -2.4267
H 0.2758 -1.8619 -0.9460
H 1.7264 -0.3345 0.4581
H 2.2732 0.4657 -1.0273
H 1.5831 1.4161 0.2932
H -0.0393 2.6325 -1.2834

19
C=CCC(C)(C)S conformer 4, 0.97 kcal/mol
C -1.2136 -2.5393 -0.8446
C -0.6899 -1.7488 0.0912
C 0.4753 -0.8403 -0.1476
C 0.1793 0.6607 0.0064
C 1.4412 1.4454 -0.3271
C -0.2867 0.9946 1.4187
S -1.1397 1.0527 -1.2082
H -0.8113 -2.5579 -1.8491
H -2.0555 -3.1821 -0.6329
H -1.1195 -1.7545 1.0864
H 0.8695 -1.0167 -1.1503
H 1.2741 -1.0748 0.5632
H 2.2350 1.1838 0.3760
H 1.2632 2.5181 -0.2510
H 1.7814 1.2241 -1.3373
H -1.2182 0.4886 1.6616
H 0.4757 0.6976 2.1429
H -0.4521 2.0669 1.5202
H -1.0084 2.3819 -1.1185